## Reaction enthalpies from bond strengths (calculated, gas phase, 298.15 K, bond dissociation enthalpies in kcal/mol, ±0.6 kcal/mol)

COC(=O)COC(=O)NCC#N + chlorine, ClCl -> hydrogen chloride, Cl + COC(=O)C(Cl)OC(=O)NCC#N
Broken: H-C in COC(=O)COC(=O)NCC#N 93.4, Cl-Cl in chlorine, ClCl 57.8
Formed: H-Cl in hydrogen chloride, Cl 103.0, C-Cl in COC(=O)C(Cl)OC(=O)NCC#N 72.8
ΔH = 151.2 - 175.8 = -24.6 kcal/mol

COC(=O)COC(=O)NCC(C)=O + hydrogen peroxide, OO -> COC(=O)COC(=O)O + CC(=O)CNO
Broken: C-N in COC(=O)COC(=O)NCC(C)=O 103.4, O-O in hydrogen peroxide, OO 50.1
Formed: C-O in COC(=O)COC(=O)O 112.9, N-O in CC(=O)CNO 62.4
ΔH = 153.5 - 175.3 = -21.8 kcal/mol